Calculated isomers of C11H18O3 (gas phase, 298.15 K, from a machine-learned potential, ±0.2 kcal/mol)

isomer	ΔH relative to the lowest isomer listed (kcal/mol)
C=C[C@@H](COC)C[C@H](C=C)OC(C)=O	0.0
C=C[C@@H](COC)C[C@@H](C=C)OC(C)=O	0.9